Distorted molecules: calculated positions (Å) and forces (eV/Å, ±0.009); atoms in the order of the SMILES, hydrogens last

O=C=Cc1ccc(F)cc1

Energy above the relaxed shape: 1.437 eV

atom x y z Fx Fy Fz
O1 3.164 -0.642 2.326 -0.005 0.003 0.001
C2 2.608 -0.704 1.310 0.018 -0.008 0.005
C3 1.965 -0.770 0.160 0.023 0.014 0.087
C4 0.604 -0.260 -0.031 0.919 -0.275 0.355
C5 -0.121 0.336 1.007 -0.002 0.018 0.058
C6 -1.407 0.810 0.799 -0.333 0.350 0.739
C7 -1.968 0.683 -0.460 -1.508 2.002 4.828
F8 -3.214 1.142 -0.666 0.397 -0.308 -0.500
C9 -1.190 0.118 -1.316 -5.433 -0.829 -10.854
C10 0.004 -0.369 -1.286 4.726 -1.386 2.028
H11 2.504 -1.230 -0.655 -0.005 0.002 -0.002
H12 0.321 0.435 1.990 0.004 -0.007 -0.003
H13 -1.974 1.272 1.594 0.069 0.006 0.125
H14 -1.753 0.022 -2.479 1.475 0.304 3.235
H15 0.550 -0.827 -2.100 -0.344 0.115 -0.103

COC(N)(CC#N)OC

Energy above the relaxed shape: 2.399 eV

atom x y z Fx Fy Fz
C1 -0.518 2.196 -0.281 1.490 4.766 1.146
O2 0.036 1.136 -0.858 -0.048 -5.119 -0.400
C3 -0.408 -0.137 -0.221 4.147 1.087 1.301
N4 -1.763 -0.282 -0.145 -1.023 0.889 -0.909
C5 0.377 -1.236 -1.050 2.785 3.997 1.723
C6 0.190 -2.451 -0.425 -1.784 -12.593 4.012
N7 -0.015 -3.665 -0.001 1.603 9.673 -3.151
O8 0.036 -0.169 1.219 -0.316 -0.258 -2.752
C9 1.454 -0.081 1.409 -2.506 6.418 2.640
H10 -1.547 2.347 -0.400 -1.661 -0.273 -0.281
H11 -0.276 2.288 0.792 -0.128 -0.144 -0.264
H12 -0.016 3.089 -0.793 -0.684 -0.959 0.763
H13 -2.118 -0.465 -1.065 -0.511 -0.113 -0.121
H14 -2.045 -0.969 0.508 -0.204 -0.657 0.630
H15 0.044 -1.218 -2.016 -1.132 -0.092 -2.512
H16 1.511 -0.942 -1.147 -2.040 -0.550 0.482
H17 1.475 0.251 2.539 0.567 -1.170 -2.164
H18 1.884 0.813 0.845 -0.611 -1.017 0.536
H19 1.977 -0.879 1.150 2.053 -3.886 -0.679